Tautomers (computed, isolated molecules, 298.15 K, machine-learned potential, ±1.5 kJ/mol):

tautomer A: tautomer B | ΔH (A to B) (kJ/mol) | ΔG (A to B) (kJ/mol) | B at equilibrium (%)
C=C(O)C(C)(C)CF: CC(=O)C(C)(C)CF | -46 | -48 | >99
C=C(O)C(C)(C)CO: CC(=O)C(C)(C)CO | -53 | -56 | >99
CC(O)=CC(C)(C)Br: CC(=O)CC(C)(C)Br | -38 | -41 | >99
C=C(O)CC(C)(C)Br: CC(=O)CC(C)(C)Br | -47 | -51 | >99
C=C(O)CC(C)(C)CN: CC(=O)CC(C)(C)CN | -35 | -40 | >99
CC(O)=CC(C)(C)CN: CC(=O)CC(C)(C)CN | -30 | -33 | >99
C=C(O)CC(C)(C)N: CC(=O)CC(C)(C)N | -34 | -40 | >99
CC(O)=CC(C)(C)N: CC(=O)CC(C)(C)N | -25 | -29 | >99
C=C(O)CC(C)(C)O: CC(=O)CC(C)(C)O | -47 | -50 | >99
CC(O)=CC(C)(C)O: CC(=O)CC(C)(C)O | -39 | -41 | >99
CC(O)=NC(C)(C)C: CC(=O)NC(C)(C)C | -70 | -73 | >99
C=C(O)NC(C)(C)C: CC(=O)NC(C)(C)C | -111 | -113 | >99
C=C(O)NC(C)(C)CF: CC(=O)NC(C)(C)CF | -110 | -115 | >99
CC(O)=NC(C)(C)CF: CC(=O)NC(C)(C)CF | -60 | -63 | >99